**Enthalpies of isomers (calculated, gas phase, 298.15 K)**

**C14H13F3O (±1.2 kJ/mol)**

| isomer | relative enthalpy (kJ/mol) |
| --- | --- |
| Cc1ccc([C@@H]2C=C[C@@H](OC(F)(F)F)C=C2)cc1 | 0 |
| Cc1ccc([C@@H]2C=C[C@H](OC(F)(F)F)C=C2)cc1 | 0 |

**C6H11NO4 (±0.9 kJ/mol)**

| isomer | relative enthalpy (kJ/mol) |
| --- | --- |
| CC(=O)[C@H](O)[C@@H](O)CC(N)=O | 1 |
| CC(=O)[C@H](O)[C@H](O)CC(N)=O | 0 |

**C6H15NSi (±1.5 kJ/mol)**

| isomer | relative enthalpy (kJ/mol) |
| --- | --- |
| CN(C)[C@H]1CC[C@H]1[SiH3] | 221 |
| NC[C@H]([SiH3])CC1CC1 | 206 |
| C=CC[C@H](CN)C[SiH3] | 173 |
| CC(C)(C)C/N=C/[SiH3] | 158 |
| CC(C)(C)/C=N/C[SiH3] | 143 |
| CC(C)(C)[C@H]1C[N@]1[SiH3] | 141 |
| C=C(C)C[SiH2]N(C)C | 103 |
| C[Si](C)(C)C1CNC1 | 93 |
| C/N=C(\C)[Si](C)(C)C | 44 |
| C/N=C/C[Si](C)(C)C | 23 |
| C[C@H]1C[N@@]1[Si](C)(C)C | 22 |
| C/C(N)=C/[Si](C)(C)C | 0 |

**C13H18O3 (±3 kJ/mol)**

| isomer | relative enthalpy (kJ/mol) |
| --- | --- |
| CC(=O)Oc1cc(C(C)(C)C)c(C2CC2)o1 | 124 |
| CCOc1cccc(OC[C@H]2CCCO2)c1 | 118 |
| CCCOc1ccc2c(c1O)CCOCC2 | 66 |
| OC(O)Cc1ccccc1OC1CCCC1 | 22 |
| CCOc1cc(C(=O)OC)ccc1C(C)C | 0 |